## Computed deprotonation enthalpies (isolated molecules, 298.15 K, from a machine-learned potential, ±0.02 eV)

### SCSCBr

| ion formed | atom | deprotonation enthalpy (eV) |
| --- | --- | --- |
| [S-]CSCBr | S | 14.701 |

### SCSCc1ccccc1

| ion formed | atom | deprotonation enthalpy (eV) |
| --- | --- | --- |
| [S-]CSCc1ccccc1 | S | 14.853 |